**Conformers (computed, gas phase, atoms numbered as in the SMILES, hydrogens last, from a machine-learned potential, ±0.1 kcal/mol)**

Cc1cc[nH]c1/N=N/c1cc(C(C)C)[nH]c1P(C)C:

conformer: shape, ΔE (kcal/mol)
- 1: N5-C6-N7-N8 0°; N7-N8-C9-C10 -1°; C10-C11-C12-C13 -122°; N15-C16-P17-C18 -128°, 0.00
- 2: N5-C6-N7-N8 1°; N7-N8-C9-C10 2°; C10-C11-C12-C13 -122°; N15-C16-P17-C18 1°, 1.76
- 3: N5-C6-N7-N8 -178°; N7-N8-C9-C10 2°; C10-C11-C12-C13 -114°; N15-C16-P17-C18 -128°, 1.85
- 4: N5-C6-N7-N8 -2°; N7-N8-C9-C10 -3°; C10-C11-C12-C13 61°; N15-C16-P17-C18 100°, 2.24

COC(=O)[C@H](O[C@H]1CCCC[C@H](C)C1)Sc1ccccc1:

- 1: C1-O2-C3-O4 -3°; O2-C3-C5-O6 24°; C3-C5-O6-C7 160°; C5-O6-C7-C8 148°; C3-C5-S15-C16 51°, 0.00
- 2: C1-O2-C3-O4 4°; O2-C3-C5-O6 -169°; C3-C5-O6-C7 71°; C5-O6-C7-C8 88°; C3-C5-S15-C16 46°, 2.01
- 3: C1-O2-C3-O4 3°; O2-C3-C5-O6 -161°; C3-C5-O6-C7 170°; C5-O6-C7-C8 160°; C3-C5-S15-C16 45°, 2.35
- 4: C1-O2-C3-O4 4°; O2-C3-C5-O6 -160°; C3-C5-O6-C7 97°; C5-O6-C7-C8 166°; C3-C5-S15-C16 48°, 3.28
- 5: C1-O2-C3-O4 -3°; O2-C3-C5-O6 27°; C3-C5-O6-C7 167°; C5-O6-C7-C8 161°; C3-C5-S15-C16 53°, 3.28

COC(=O)[C@H](O[C@@H]1CCCC[C@H](C)C1)Sc1ccccc1:

- 1: C1-O2-C3-O4 -3°; O2-C3-C5-O6 28°; C3-C5-O6-C7 165°; C5-O6-C7-C8 -78°; C3-C5-S15-C16 51°, 0.00
- 2: C1-O2-C3-O4 3°; O2-C3-C5-O6 -160°; C3-C5-O6-C7 165°; C5-O6-C7-C8 -81°; C3-C5-S15-C16 48°, 0.43
- 3: C1-O2-C3-O4 1°; O2-C3-C5-O6 74°; C3-C5-O6-C7 121°; C5-O6-C7-C8 -75°; C3-C5-S15-C16 -170°, 1.55
- 4: C1-O2-C3-O4 0°; O2-C3-C5-O6 56°; C3-C5-O6-C7 101°; C5-O6-C7-C8 -73°; C3-C5-S15-C16 -164°, 1.72
- 5: C1-O2-C3-O4 4°; O2-C3-C5-O6 -151°; C3-C5-O6-C7 68°; C5-O6-C7-C8 -155°; C3-C5-S15-C16 -151°, 2.10